## Reaction energies (computed, isolated molecules, 298.15 K, machine-learned potential, ±0.6 kcal/mol)

reaction,type,ΔH (kcal/mol),ΔG (kcal/mol)
NC(=O)C1CN(F)CC1Cl + Cl = NC(=O)C1CCN(F)C1 + ClCl,reverse of the chlorination of a saturated carbon,28.4,27.5
N + NN1CCC(C(=O)O)C1 = NC(=O)C1CCN(N)C1 + O,reverse of the hydrolysis of the C(=O)-N bond,-2.7,-3.3
NC(=O)C1CN(S)CC1Cl + Cl = NC(=O)C1CCN(S)C1 + ClCl,reverse of the chlorination of a saturated carbon,28.3,27.7
CC1CCNC1 + NC=O = NC(=O)C1CCNC1 + C,reverse of the exchange of groups with methane,-11.1,-8.1